Enthalpies of homolysis (calculated, isolated molecules, 298.15 K, machine-learned potential, ±0.02 eV):

**CSC(C)CC[N+](=O)[O-]**

| bond | radicals formed | enthalpy of homolysis (eV) |
| --- | --- | --- |
| C-H | [CH2]C(CC[N+](=O)[O-])SC + [H] | 4.384 |
| C-H | CSC(C)[CH]C[N+](=O)[O-] + [H] | 4.269 |
| C-H | CSC(C)C[CH][N+](=O)[O-] + [H] | 4.190 |
| C-H | [CH2]SC(C)CC[N+](=O)[O-] + [H] | 4.080 |
| C-H | CS[C](C)CC[N+](=O)[O-] + [H] | 3.985 |
| C-C | [CH2]C(C)SC + [CH2][N+](=O)[O-] | 3.902 |
| C-C | C[CH]SC + [CH2]C[N+](=O)[O-] | 3.636 |
| C-C | CS[CH]CC[N+](=O)[O-] + [CH3] | 3.569 |
| C-S | [CH3] + CC([S])CC[N+](=O)[O-] | 3.202 |
| C-S | C[S] + C[CH]CC[N+](=O)[O-] | 3.129 |
| C-N | [CH2]CC(C)SC + O=[N+][O-] | 2.712 |

**CSCCC(C)C(C)C**

| bond | radicals formed | enthalpy of homolysis (eV) |
| --- | --- | --- |
| C-H | [CH2]C(C)C(C)CCSC + [H] | 4.379 |
| C-H | [CH2]C(CCSC)C(C)C + [H] | 4.376 |
| C-H | CSC[CH]C(C)C(C)C + [H] | 4.187 |
| C-H | CSCC[C](C)C(C)C + [H] | 4.186 |
| C-H | CSCCC(C)[C](C)C + [H] | 4.147 |
| C-H | [CH2]SCCC(C)C(C)C + [H] | 4.054 |
| C-H | CS[CH]CC(C)C(C)C + [H] | 3.990 |
| C-C | CSCC[CH]C(C)C + [CH3] | 3.773 |
| C-C | C[CH]C(C)CCSC + [CH3] | 3.769 |
| C-C | [CH2]CSC + C[CH]C(C)C | 3.704 |
| C-C | C[CH]CCSC + C[CH]C | 3.663 |
| C-C | [CH2]SC + [CH2]C(C)C(C)C | 3.508 |
| C-S | [CH3] + CC(C)C(C)CC[S] | 3.173 |
| C-S | C[S] + [CH2]CC(C)C(C)C | 3.157 |

**CSCCC(C)C1CC1**

| bond | radicals formed | enthalpy of homolysis (eV) |
| --- | --- | --- |
| C-H | CSCCC(C)C1[CH]C1 + [H] | 4.717 |
| C-H | CSCCC(C)[C]1CC1 + [H] | 4.611 |
| C-H | [CH2]C(CCSC)C1CC1 + [H] | 4.425 |
| C-C | C[CH]CCSC + [CH]1CC1 | 4.232 |
| C-H | CSC[CH]C(C)C1CC1 + [H] | 4.226 |
| C-H | CSCC[C](C)C1CC1 + [H] | 4.158 |
| C-H | [CH2]SCCC(C)C1CC1 + [H] | 4.049 |
| C-H | CS[CH]CC(C)C1CC1 + [H] | 4.009 |
| C-C | CSCC[CH]C1CC1 + [CH3] | 3.766 |
| C-C | [CH2]CSC + C[CH]C1CC1 | 3.711 |
| C-C | [CH2]SC + [CH2]C(C)C1CC1 | 3.548 |
| C-S | [CH3] + CC(CC[S])C1CC1 | 3.160 |
| C-S | C[S] + [CH2]CC(C)C1CC1 | 3.158 |

**CSCCC(C)C=O**

| bond | radicals formed | enthalpy of homolysis (eV) |
| --- | --- | --- |
| C-H | [CH2]C(C=O)CCSC + [H] | 4.401 |
| C-H | CSC[CH]C(C)C=O + [H] | 4.267 |
| C-H | [CH2]SCCC(C)C=O + [H] | 4.090 |
| C-H | CS[CH]CC(C)C=O + [H] | 4.049 |
| C-H | CSCCC(C)[C]=O + [H] | 3.902 |
| C-H | CSCC[C](C)C=O + [H] | 3.725 |
| C-C | C[CH]CCSC + [CH]=O | 3.609 |
| C-C | [CH2]SC + [CH2]C(C)C=O | 3.591 |
| C-C | CSCC[CH]C=O + [CH3] | 3.500 |
| C-C | [CH2]CSC + C[CH]C=O | 3.410 |
| C-S | C[S] + [CH2]CC(C)C=O | 3.217 |
| C-S | [CH3] + CC(C=O)CC[S] | 3.196 |

**CSCCC(C)N**

| bond | radicals formed | enthalpy of homolysis (eV) |
| --- | --- | --- |
| C-H | [CH2]C(N)CCSC + [H] | 4.425 |
| N-H | CSCCC(C)[NH] + [H] | 4.346 |
| C-H | CSC[CH]C(C)N + [H] | 4.247 |
| C-H | [CH2]SCCC(C)N + [H] | 4.053 |
| C-H | CS[CH]CC(C)N + [H] | 3.997 |
| C-H | CSCC[C](C)N + [H] | 3.946 |
| C-N | C[CH]CCSC + [NH2] | 3.751 |
| C-C | CSCC[CH]N + [CH3] | 3.621 |
| C-C | [CH2]SC + [CH2]C(C)N | 3.579 |
| C-C | [CH2]CSC + C[CH]N | 3.556 |
| C-S | [CH3] + CC(N)CC[S] | 3.171 |
| C-S | C[S] + [CH2]CC(C)N | 3.150 |

**CSCCC(C)N(C)C**

| bond | radicals formed | enthalpy of homolysis (eV) |
| --- | --- | --- |
| C-H | [CH2]C(CCSC)N(C)C + [H] | 4.386 |
| C-H | CSC[CH]C(C)N(C)C + [H] | 4.268 |
| C-H | CS[CH]CC(C)N(C)C + [H] | 4.027 |
| C-H | [CH2]SCCC(C)N(C)C + [H] | 4.008 |
| C-H | CSCC[C](C)N(C)C + [H] | 3.960 |
| C-H | [CH2]N(C)C(C)CCSC + [H] | 3.948 |
| C-C | [CH2]SC + [CH2]C(C)N(C)C | 3.538 |
| C-C | CSCC[CH]N(C)C + [CH3] | 3.489 |
| C-C | [CH2]CSC + C[CH]N(C)C | 3.450 |
| C-N | C[CH]CCSC + C[N]C | 3.358 |
| C-N | C[N]C(C)CCSC + [CH3] | 3.298 |
| C-S | C[S] + [CH2]CC(C)N(C)C | 3.158 |
| C-S | [CH3] + CC(CC[S])N(C)C | 2.994 |

**CSCCC(C)O**

| bond | radicals formed | enthalpy of homolysis (eV) |
| --- | --- | --- |
| O-H | CSCCC(C)[O] + [H] | 4.595 |
| C-H | [CH2]C(O)CCSC + [H] | 4.452 |
| C-H | CSC[CH]C(C)O + [H] | 4.295 |
| C-O | C[CH]CCSC + [OH] | 4.216 |
| C-H | [CH2]SCCC(C)O + [H] | 4.106 |
| C-H | CSCC[C](C)O + [H] | 4.083 |
| C-H | CS[CH]CC(C)O + [H] | 4.015 |
| C-C | [CH2]CSC + C[CH]O | 3.769 |
| C-C | CSCC[CH]O + [CH3] | 3.747 |
| C-C | [CH2]SC + [CH2]C(C)O | 3.633 |
| C-S | [CH3] + CC(O)CC[S] | 3.244 |
| C-S | C[S] + [CH2]CC(C)O | 3.193 |

**C#CC(C)CC(=O)OC**

| bond | radicals formed | enthalpy of homolysis (eV) |
| --- | --- | --- |
| C-H | [C]#CC(C)CC(=O)OC + [H] | 5.776 |
| C-C | [C]#C + C[CH]CC(=O)OC | 5.364 |
| C-H | C#CC([CH2])CC(=O)OC + [H] | 4.458 |
| C-O | C#CC(C)C[C]=O + C[O] | 4.360 |
| C-H | C#CC(C)CC(=O)O[CH2] + [H] | 4.315 |
| C-H | C#CC(C)[CH]C(=O)OC + [H] | 4.137 |
| C-C | C#CC([CH2])C + CO[C]=O | 4.116 |
| C-O | C#CC(C)CC([O])=O + [CH3] | 3.827 |
| C-H | C#C[C](C)CC(=O)OC + [H] | 3.809 |
| C-C | C#C[CH]CC(=O)OC + [CH3] | 3.418 |
| C-C | C#C[CH]C + [CH2]C(=O)OC | 3.214 |